Calculated geometry and vibrations (isolated molecules, Å, at the energy minimum)

**CS(=O)(=O)/C=C/P, C3H7O2PS**

Harmonic vibrations (cm^-1): 76, 124, 145, 198, 212, 261, 296, 317, 394, 502, 524, 720, 738, 752, 821, 865, 917, 975, 984, 992, 1106, 1173, 1210, 1297, 1352, 1379, 1461, 1462, 1632, 2420, 2434, 3060, 3154, 3165, 3177, 3186
Zero-point energy: 62.2 kcal/mol
Entropy at 298.15 K (vibrations below 60 cm^-1 counted as 60): 385.8 J/(mol K)
Rotational constants (GHz): 4.314, 0.827, 0.824

14
CS(=O)(=O)/C=C/P
H 1.7877 -0.9282 1.4024
O 0.1175 1.2695 1.7253
H 0.1394 -0.1290 -1.5356
H 2.6229 -0.3720 -0.0885
C 2.1560 -0.0719 0.8456
H -1.6963 -0.0917 0.9272
C -1.4303 -0.3495 -0.0932
C -0.2375 0.0470 -0.5364
H 2.8555 0.5055 1.4462
H -3.6776 -0.5072 -0.9910
O 1.3128 2.0950 -0.2967
S 0.8076 1.0130 0.4955
H -2.1660 -1.0726 -2.3015
P -2.5916 -1.4076 -0.9992

**CS(=O)(=O)/C=C\P, C3H7O2PS**

Harmonic vibrations (cm^-1): 36, 128, 197, 215, 263, 285, 342, 373, 449, 509, 574, 637, 667, 749, 816, 855, 919, 975, 979, 981, 1120, 1173, 1177, 1344, 1353, 1377, 1459, 1462, 1616, 2410, 2459, 3057, 3143, 3162, 3172, 3193
Zero-point energy: 62.4 kcal/mol
Entropy at 298.15 K (vibrations below 60 cm^-1 counted as 60): 377.8 J/(mol K)
Rotational constants (GHz): 3.662, 1.164, 1.108

14
CS(=O)(=O)/C=C\P
H 1.2376 1.7714 -1.3075
C 0.3885 -1.2171 1.1398
P -1.2573 -1.0569 1.8993
C 0.8187 -0.8889 -0.0826
H -0.7447 -0.7761 3.1857
S -0.1917 -0.1028 -1.2807
H -1.5480 0.2809 1.5834
H -0.0690 1.9211 -0.0832
H 1.8151 -1.1216 -0.4334
H -0.4338 2.1357 -1.8206
C 0.1845 1.6126 -1.0940
O 0.2666 -0.5168 -2.5724
O -1.5632 -0.2888 -0.8979
H 1.0967 -1.7527 1.7642

**C#CC[C@@](O)(C#N)CP(C)C, C8H12NOP**

Harmonic vibrations (cm^-1): 46, 65, 81, 102, 146, 160, 195, 197, 219, 228, 270, 292, 305, 336, 388, 404, 464, 479, 591, 634, 650, 670, 693, 704, 735, 771, 806, 841, 894, 914, 939, 973, 976, 1052, 1082, 1133, 1217, 1248, 1303, 1322, 1338, 1346, 1395, 1448, 1468, 1469, 1478, 1480, 1485, 2184, 2282, 3029, 3031, 3036, 3062, 3099, 3112, 3118, 3118, 3132, 3143, 3464, 3725
Zero-point energy: 114.3 kcal/mol
Entropy at 298.15 K (vibrations below 60 cm^-1 counted as 60): 480.9 J/(mol K)
Rotational constants (GHz): 1.321, 0.618, 0.598

23
C#CC[C@@](O)(C#N)CP(C)C
C -0.6772 0.7559 3.5428
O -2.3095 -0.3099 -0.8548
C 1.8390 1.0562 -1.4097
H 2.4608 0.9259 -0.5230
H 1.3852 -2.6958 -1.5404
H 1.2653 1.9757 -1.3148
H -0.2416 -1.5815 0.1988
N -1.0764 2.7779 -0.2186
C 1.9125 -1.7433 -1.5284
H 0.6137 -0.1546 0.8062
C -1.4145 0.1791 0.1193
H 2.5793 -1.7153 -2.3892
H -2.2716 -1.1661 1.5175
C -2.1056 -0.0901 1.4617
C -0.0554 -0.5190 0.0245
H 2.4821 1.1448 -2.2848
H -0.1113 1.1024 4.3713
H 2.5085 -1.6740 -0.6176
H -3.0813 0.3950 1.4442
C -1.2362 1.6443 -0.0554
P 0.7109 -0.3652 -1.6563
H -1.8450 -0.3110 -1.7020
C -1.3316 0.3686 2.6089

**COC(=O)[C@@H]1C[C@@H](NC[C@@H]2C[C@@H]3CS[C@@H](F)[C@H](O)[C@H]3C2)CN1, C15H25FN2O3S**

Harmonic vibrations (cm^-1): 11, 16, 23, 32, 61, 77, 78, 103, 112, 117, 156, 162, 203, 213, 217, 246, 263, 275, 304, 307, 336, 346, 370, 384, 393, 398, 411, 437, 442, 487, 516, 535, 605, 616, 670, 698, 709, 744, 756, 794, 828, 833, 837, 842, 857, 886, 893, 917, 942, 968, 977, 989, 1000, 1023, 1037, 1045, 1056, 1058, 1083, 1086, 1101, 1105, 1113, 1130, 1135, 1150, 1163, 1171, 1177, 1185, 1186, 1205, 1209, 1220, 1240, 1245, 1254, 1256, 1266, 1279, 1284, 1304, 1310, 1318, 1323, 1329, 1336, 1350, 1353, 1361, 1369, 1378, 1381, 1391, 1393, 1396, 1404, 1447, 1474, 1475, 1480, 1491, 1497, 1497, 1498, 1502, 1505, 1509, 1527, 1789, 2987, 2989, 3004, 3011, 3023, 3026, 3031, 3038, 3043, 3048, 3055, 3066, 3066, 3070, 3074, 3080, 3088, 3103, 3105, 3128, 3149, 3182, 3530, 3536, 3828
Zero-point energy: 253.8 kcal/mol
Entropy at 298.15 K (vibrations below 60 cm^-1 counted as 60): 648.8 J/(mol K)
Rotational constants (GHz): 0.752, 0.077, 0.072

47
COC(=O)[C@@H]1C[C@@H](NC[C@@H]2C[C@@H]3CS[C@@H](F)[C@H](O)[C@H]3C2)CN1
O -1.9029 1.2023 -4.7779
H -0.1245 4.2917 -2.0105
H 0.8869 0.9686 3.5286
H -0.0163 -2.3905 1.2615
C 0.5979 -1.9615 2.0498
H 1.6541 -0.2585 1.1977
H 0.3655 -5.9865 3.8181
H 0.9828 -0.3188 -0.8852
H 1.2941 -1.4668 4.8127
C 0.7253 3.8096 -2.4992
C 0.6448 1.8203 -0.8488
C -0.8593 0.0159 0.1623
H 1.6085 1.9029 -0.3462
S 0.7346 4.2270 -4.2650
H -0.3161 1.1980 1.7264
C 0.6810 2.3100 -2.2947
H 2.3168 -0.0593 3.4325
H -1.6465 3.7718 -4.2968
C -0.7067 1.8379 -4.3636
H -1.4935 -0.2324 -2.3143
H -1.3896 -6.1852 3.5510
O -0.7723 -4.2677 3.5595
H 1.5439 1.8665 -2.8030
H 0.1639 1.3937 -4.8603
F -0.8685 3.4146 -6.1068
C -0.5854 1.6793 -2.8668
H 1.6377 4.2518 -2.0999
C 1.2312 -0.0467 3.3220
H 1.5572 -2.4837 2.0716
C 0.1349 0.3653 -0.9457
C 0.1139 -3.3929 4.0521
C -0.6246 -5.6046 4.0524
N 0.5976 -1.0089 4.2395
H -1.1264 -1.8226 3.3387
H 0.1113 -0.3493 -3.0166
C 0.8362 -0.4622 1.8991
C -0.5151 0.2448 -2.3487
C -0.7577 3.3093 -4.7298
H -0.7687 -5.6259 5.1292
H -1.9911 1.3325 -5.7255
O 0.9648 -3.6836 4.8560
H -0.0715 2.4301 -0.2863
H -1.1764 -1.0218 0.0400
N -0.4052 0.2093 1.5326
C -0.0614 -2.0315 3.4361
H -1.4488 2.1808 -2.4095
H -1.7567 0.6267 0.0319

**COC(=O)[C@@H]1C[C@H](NC[C@@H]2C[C@@H]3CS[C@@H](F)[C@@H](O)[C@@H]3C2)CN1, C15H25FN2O3S**

Harmonic vibrations (cm^-1): 14, 15, 37, 39, 53, 70, 80, 113, 133, 150, 160, 187, 189, 204, 210, 236, 244, 281, 300, 316, 334, 340, 353, 366, 386, 409, 423, 440, 446, 482, 502, 588, 613, 626, 673, 711, 752, 753, 766, 792, 820, 826, 838, 867, 869, 874, 905, 917, 933, 947, 952, 955, 979, 1002, 1019, 1038, 1046, 1052, 1065, 1074, 1093, 1096, 1115, 1128, 1132, 1148, 1161, 1173, 1178, 1185, 1193, 1197, 1211, 1215, 1238, 1243, 1258, 1262, 1267, 1276, 1284, 1288, 1300, 1316, 1317, 1331, 1337, 1345, 1351, 1359, 1361, 1377, 1380, 1387, 1408, 1411, 1420, 1430, 1439, 1481, 1485, 1486, 1490, 1496, 1503, 1508, 1512, 1523, 1550, 1791, 2934, 2974, 3001, 3007, 3029, 3036, 3041, 3042, 3045, 3052, 3067, 3069, 3073, 3080, 3101, 3103, 3104, 3107, 3108, 3138, 3150, 3182, 3516, 3574, 3811
Zero-point energy: 253.8 kcal/mol
Entropy at 298.15 K (vibrations below 60 cm^-1 counted as 60): 645.2 J/(mol K)
Rotational constants (GHz): 0.480, 0.108, 0.094

47
COC(=O)[C@@H]1C[C@H](NC[C@@H]2C[C@@H]3CS[C@@H](F)[C@@H](O)[C@@H]3C2)CN1
H -0.3922 -4.5200 4.5700
O 0.4320 0.3261 -3.2470
H 0.7317 0.3234 3.5205
C 0.6406 3.0684 -1.0295
H -1.6257 -2.6051 1.4325
C 0.3232 -0.2628 2.6990
C 0.3753 1.4747 0.8257
H -0.5226 3.2826 -4.0845
H -0.6187 -0.8805 0.1546
C -0.8337 3.4761 -1.0802
H 1.3819 -2.8981 1.0984
H 1.7257 -1.8371 3.0738
H -0.7263 1.4643 0.8429
H 1.1644 -2.2924 5.2830
C -0.2938 2.6388 -3.2330
H -0.2656 -0.6995 -5.5393
H 1.9587 0.1571 1.3689
H -0.7654 -0.1349 2.7079
O 0.2339 -2.0819 5.1630
C 0.9932 3.0853 -2.5193
N -1.3443 2.6824 -2.1969
H 1.2201 3.8036 -0.4676
C 0.4235 -1.0449 0.4531
H 1.8350 2.4318 -2.7342
H -1.3799 3.2458 -0.1678
H -0.8954 4.5582 -1.2559
C 0.5102 -2.2957 1.3540
H -0.8121 -3.5331 0.1771
C -0.2460 1.2047 -3.7199
C 0.0540 -4.0013 3.7243
C -1.2212 -0.3504 -5.1584
C 0.6716 -1.7475 2.7985
H 1.0077 -1.1487 -0.4600
H -1.9695 -0.3471 -5.9420
H 0.6984 2.2688 1.5056
C -0.7221 -3.1718 1.2013
H -1.5297 -0.9857 -4.3325
H -2.2183 3.0269 -2.5634
C 0.8657 0.1318 1.3291
S -0.6710 -4.6660 2.2290
H 1.2441 4.0973 -2.8314
F 1.4285 -4.2659 3.7896
H -1.1884 -2.2800 3.7638
O -1.1145 1.0097 -4.7205
C -0.1235 -2.4997 3.8569
N 0.9246 1.7510 -0.4878
H 0.6356 1.0415 -1.1513

**C=C(C)c1ccc([S@@](C)=O)o1, C8H10O2S**

Harmonic vibrations (cm^-1): 45, 60, 104, 116, 177, 190, 208, 235, 266, 314, 365, 402, 481, 496, 517, 613, 633, 646, 691, 758, 816, 876, 913, 924, 944, 955, 975, 978, 1017, 1032, 1073, 1123, 1154, 1182, 1237, 1327, 1338, 1387, 1416, 1444, 1454, 1468, 1490, 1504, 1543, 1609, 1689, 3039, 3044, 3102, 3139, 3154, 3160, 3161, 3254, 3263, 3281
Zero-point energy: 102.6 kcal/mol
Entropy at 298.15 K (vibrations below 60 cm^-1 counted as 60): 445.0 J/(mol K)
Rotational constants (GHz): 2.458, 0.524, 0.454

21
C=C(C)c1ccc([S@@](C)=O)o1
C -0.1060 0.8168 -0.0086
H 0.8994 -2.9267 0.7609
C 0.9338 1.4856 2.0934
C -0.7919 2.9643 1.0679
H 1.0444 2.1819 2.9117
H 1.5427 0.5941 2.0970
H -1.6246 1.6271 -1.3395
C 0.5869 -3.4325 -0.1514
C -0.6543 -0.3346 -1.8595
H -1.0888 -0.6619 -2.7866
O 0.4831 -3.0132 -2.7633
C 0.0643 1.7328 1.1051
O 0.6557 -0.3221 -0.0355
H -1.8504 2.7032 1.0490
H 1.0490 -4.4142 -0.2201
C 0.2960 -0.9973 -1.1572
S 1.1652 -2.4833 -1.5645
H -0.6045 3.5827 1.9418
C -0.9199 0.8498 -1.1027
H -0.4962 -3.5072 -0.2132
H -0.5840 3.5548 0.1752